Proton affinities (computed, isolated molecules, 298.15 K, machine-learned potential, ±1.8 kJ/mol)

**CC(C)C=COC[N+](=O)[O-]**

ion formed,atom,proton affinity (kJ/mol)
CC(C)C=C[OH+]C[N+](=O)[O-],O,744.6

**CC=COCC#N**

ion formed,atom,proton affinity (kJ/mol)
CC=COCC#[NH+],N,774.7
CC=C[OH+]CC#N,O,727.5

**CC=COCF**

ion formed,atom,proton affinity (kJ/mol)
CC=C[OH+]CF,O,746.7